**Tautomers, computed (gas phase, 298.15 K, ±1.4 to 3 kJ/mol)**

| tautomer A | tautomer B | ΔH (A to B) (kJ/mol) | ΔG (A to B) (kJ/mol) | B at equilibrium (%) |
| --- | --- | --- | --- | --- |
| Cc1snnc1O | CC1SN=NC1=O | 39 | 40 | <1 |
| CS(=O)(=O)c1nc2ccc(S)cc2[nH]1 | CS(=O)(=O)C1=NC2=CCC(=S)CC2=N1 | 167 | 169 | <1 |
| CS(=O)(=O)c1nc2ccc(S)cc2[nH]1 | CS(=O)(=O)c1nc2c([nH]1)C=CC(=S)C2 | 81 | 84 | <1 |
| CS(=O)(=O)c1nc2ccc(S)cc2[nH]1 | CS(=O)(=O)C1=NC2=CC=C(S)CC2=N1 | 135 | 134 | <1 |
| CS(=O)(=O)c1nc2ccc(S)cc2[nH]1 | CS(=O)(=O)c1nc2c([nH]1)CC(=S)C=C2 | 81 | 83 | <1 |
| CC(=O)NC(O)C(=O)Cc1ccc(C#N)cc1 | C=C(O)NC(O)C(O)=Cc1ccc(C#N)cc1 | 138 | 141 | <1 |
| CC(=O)NC(O)C(=O)Cc1ccc(C#N)cc1 | CC(O)=NC(O)C(O)=Cc1ccc(C#N)cc1 | 72 | 76 | <1 |
| CC(=O)NC(O)C(=O)Cc1ccc(C#N)cc1 | CC(=O)NC(O)C(O)=Cc1ccc(C#N)cc1 | 29 | 32 | <1 |
| CC(=O)NC(O)C(=O)Cc1ccc(C#N)cc1 | CC(O)=NC(O)=C(O)Cc1ccc(C#N)cc1 | 88 | 89 | <1 |
| Nc1ccc(CSSC[N+](=O)[O-])cc1 | Nc1ccc(CSSC=[N+]([O-])O)cc1 | 45 | 44 | <1 |
| CC(=O)OC1CCN(S)C(=O)C1 | C=C(O)OC1CCN(S)C(=O)C1 | 113 | 115 | <1 |
| CC(=O)OC1CCN(S)C(=O)C1 | C=C(O)OC1C=C(O)N(S)CC1 | 187 | 192 | <1 |
| CC(=O)OC1CCN(S)C(=O)C1 | CC(=O)OC1C=C(O)N(S)CC1 | 77 | 79 | <1 |
| NC(N)C(=O)NCc1ccccc1 | N=C(N)C(O)NCc1ccccc1 | 48 | 49 | <1 |
| NC(N)C(=O)NCc1ccccc1 | NC(N)C(O)=NCc1ccccc1 | 56 | 57 | <1 |
| NC(N)C(=O)NCc1ccccc1 | NC(N)=C(O)NCc1ccccc1 | 103 | 103 | <1 |